Enthalpies of isomers, computed (isolated molecules, 298.15 K):

C11H12O3 (±3 kJ/mol)

isomer	ΔH relative to the lowest isomer listed (kJ/mol)
C=Cc1cccc(OCC(=O)OC)c1	126
O=C(O)COc1cccc(C2CC2)c1	119
O=C(O)c1cccc(OCC2CC2)c1	98
C=Cc1cc(CO)cc(C(=O)OC)c1	84
CC(=O)c1cc(CO)cc(C(C)=O)c1	43
CC(=O)Cc1ccc(OC(C)=O)cc1	16
COC(=O)c1ccc(CC(C)=O)cc1	13
CC(=O)Oc1cc(C)cc(C(C)=O)c1	0

C7H14N2O2 (±2 kJ/mol)

isomer	ΔH relative to the lowest isomer listed (kJ/mol)
CN(C)[C@@H]1CCC[C@H]1[N+](=O)[O-]	312
C=CCN[C@@H](C(=O)O)N(C)C	105
CN[C@@H]1CN[C@H](C(=O)OC)C1	67
CN(C)[C@@H]1CCN(C(=O)O)C1	0

C6H10NO4P (±0.9 kJ/mol)

isomer	ΔH relative to the lowest isomer listed (kJ/mol)
N#C[C@@H]1CCC[C@H]1OP(=O)(O)O	7
N#C[C@@H]1CCC[C@@H]1OP(=O)(O)O	0

C4H5NO4 (±0.8 kJ/mol)

isomer	ΔH relative to the lowest isomer listed (kJ/mol)
CC(=O)[C@@H]1O[C@@H]1[N+](=O)[O-]	1
CC(=O)[C@@H]1O[C@H]1[N+](=O)[O-]	0

C16H13NO (±1.2 kJ/mol)

isomer	ΔH relative to the lowest isomer listed (kJ/mol)
C=C/C=C(/C(=O)c1ccccc1)c1ccncc1	1
C=C/C=C(\C(=O)c1ccccc1)c1ccncc1	0

C14H23NO5 (±1.3 kJ/mol)

isomer	ΔH relative to the lowest isomer listed (kJ/mol)
COC(=O)[C@@H]1O[C@@H]1[C@](C)(N)C1(C(=O)O)CCCCCC1	10
COC(=O)[C@@H]1O[C@@H]1[C@@](C)(N)C1(C(=O)O)CCCCCC1	4
COC(=O)[C@@H]1O[C@H]1[C@@](C)(N)C1(C(=O)O)CCCCCC1	0
COC(=O)[C@@H]1O[C@H]1[C@](C)(N)C1(C(=O)O)CCCCCC1	0

C12H20N2O (±1 kJ/mol)

isomer	ΔH relative to the lowest isomer listed (kJ/mol)
O=C([C@@H]1CCNC1)[C@@H]1NC[C@@H]2CCC[C@H]21	41
O=C([C@@H]1CCNC1)[C@@H]1NC[C@H]2CCC[C@@H]21	37
O=C([C@@H]1CCNC1)[C@@H]1NC[C@@H]2CCC[C@@H]21	1
O=C([C@@H]1CCNC1)[C@@H]1NC[C@H]2CCC[C@H]21	0

C6H12O4S (±0.9 kJ/mol)

isomer	ΔH relative to the lowest isomer listed (kJ/mol)
CS(=O)(=O)[C@@H]1CO[C@@H](CO)C1	2
CS(=O)(=O)[C@@H]1CO[C@H](CO)C1	0